Heats of reaction, computed (isolated molecules, 298.15 K, ±2 kJ/mol)

reaction                                                           ΔH (kJ/mol)
NC=C[N+](=O)[O-] + hydrogen, [H][H] ⇌ NCC[N+](=O)[O-]              -76
NC=C[N+](=O)[O-] + bromine, BrBr ⇌ NC(Br)C(Br)[N+](=O)[O-]         -58
NC=C[N+](=O)[O-] + hydrogen bromide, Br ⇌ NC(Br)C[N+](=O)[O-]      -37
NC=C[N+](=O)[O-] + 1,3-butadiene, C=CC=C ⇌ NC1CC=CCC1[N+](=O)[O-]  -135
NC=C[N+](=O)[O-] + water, O ⇌ NCC(O)[N+](=O)[O-]                   -19
NC=C[N+](=O)[O-] + hydrogen chloride, Cl ⇌ NCC(Cl)[N+](=O)[O-]     2
NC=C[N+](=O)[O-] + 3 hydrogen, [H][H] ⇌ NC=CN + 2 water, O         -417
NC=C[N+](=O)[O-] + hydrogen bromide, Br ⇌ NCC(Br)[N+](=O)[O-]      -5